Geometry (computed, gas phase, Å, at the energy minimum)

38
C15H20O3
H 0.406 2.301 -5.784
C 0.880 -1.220 3.215
C 0.587 1.461 -3.327
H 1.831 2.373 4.647
H 1.256 -1.942 3.926
H 3.184 2.014 3.546
H -3.260 -0.725 1.424
H 0.317 2.407 -2.836
H -1.287 1.788 -5.956
H -0.860 3.066 -4.797
H -0.395 1.412 0.709
O 2.201 0.358 4.318
H -1.633 -0.182 -0.419
C -1.461 -1.053 0.227
C -2.773 -1.478 0.816
C -0.045 0.672 1.418
C 0.726 0.387 -2.302
C -3.328 -2.676 0.652
H 0.544 -2.748 -1.710
H -0.360 -2.603 2.155
H 3.344 1.693 5.285
C 2.658 1.690 4.445
H -4.274 -2.912 1.118
C -0.018 -1.579 2.229
H 1.180 2.085 2.471
H 1.455 0.581 -1.521
C 1.320 0.105 3.314
H -0.700 -0.946 -3.058
C 0.242 -1.808 -1.248
H 1.027 -1.500 -0.550
O -0.386 1.116 -4.279
H -2.849 -3.433 0.050
H 1.555 1.629 -3.819
C 0.039 -0.754 -2.290
C -0.534 2.125 -5.251
C -0.492 -0.635 1.313
C 0.855 1.058 2.416
O -0.953 -2.126 -0.546
SMILES: C=C[C@H](OC/C=C/COC)c1ccc(OC)cc1

38
C15H20O3
H 1.160 1.212 -0.084
H -1.631 -0.757 2.484
C 3.344 -3.008 0.767
C -1.214 2.308 2.504
H -0.144 -2.745 2.558
H -2.219 -0.335 -0.356
C -0.719 3.530 2.682
H -0.828 2.284 0.416
H 1.379 -1.606 -2.247
C 0.131 -1.865 1.994
H -2.809 2.465 -1.519
C 1.721 -0.751 0.560
C -0.701 -0.098 -2.592
H 3.790 -3.972 0.988
C 1.346 -1.866 1.301
H 3.984 -2.213 1.154
C -1.211 1.603 1.183
C -1.454 1.183 -2.449
H 2.421 -0.643 -3.322
C -2.749 0.619 -0.346
C -2.335 1.489 -1.493
H -1.248 1.911 -3.225
H -1.631 1.752 3.335
H -0.304 4.092 1.855
H -3.817 0.412 -0.400
H 3.241 -2.895 -0.314
O 2.084 -3.004 1.408
H -0.745 -0.705 -1.682
H -1.126 -0.694 -3.412
C -0.324 0.380 1.213
C -0.688 -0.752 1.952
C 0.875 0.359 0.518
O 0.644 0.219 -2.894
H 1.013 -1.503 -3.985
H -0.712 3.999 3.656
C 1.397 -0.949 -3.123
H 2.649 -0.730 0.010
O -2.569 1.272 0.905
SMILES: C=C[C@H](OC/C=C\COC)c1ccc(OC)cc1